Calculated positions (Å), relaxed molecules. Atoms in the order of the SMILES, hydrogens last

## CS/C=C/CCO

Double bond: C3=C4

atom x y z
C1 2.794 0.460 -1.996
S2 2.063 1.143 -0.497
C3 0.585 0.210 -0.439
C4 -0.566 0.681 0.054
C5 -1.774 -0.172 0.278
C6 -1.926 -0.534 1.753
O7 -0.847 -1.322 2.218
H8 2.888 -0.621 -1.914
H9 3.787 0.893 -2.087
H10 2.205 0.721 -2.872
H11 0.659 -0.820 -0.774
H12 -0.615 1.718 0.374
H13 -2.674 0.354 -0.048
H14 -1.693 -1.095 -0.298
H15 -2.823 -1.132 1.903
H16 -2.026 0.378 2.351
H17 -0.035 -0.862 1.992

## C#CCC(=C=O)CCO

Double bonds: C4=C5, C5=O6
Triple bond: C1#C2

atom x y z
C1 0.853 2.433 0.874
C2 0.391 1.372 1.212
C3 -0.139 0.055 1.586
C4 0.116 -1.002 0.532
C5 1.152 -1.800 0.672
O6 2.057 -2.520 0.807
C7 -0.752 -1.107 -0.698
C8 -0.765 0.170 -1.534
O9 0.521 0.533 -1.987
H10 1.250 3.374 0.585
H11 -1.215 0.136 1.752
H12 0.301 -0.241 2.538
H13 -0.402 -1.930 -1.321
H14 -1.779 -1.336 -0.398
H15 -1.221 0.986 -0.967
H16 -1.372 0.006 -2.423
H17 1.006 0.871 -1.229

## CS(=O)(=O)[C@@H](O)/C=C\C(=O)O

Double bonds: S2=O3, S2=O4, C7=C8, C9=O10

atom x y z
C1 1.751 2.316 0.228
S2 0.166 1.591 -0.046
O3 -0.399 1.247 1.227
O4 -0.573 2.407 -0.968
C5 0.593 0.034 -0.908
O6 1.530 -0.679 -0.186
C7 -0.722 -0.618 -1.232
C8 -1.468 -1.455 -0.500
C9 -1.171 -1.987 0.845
O10 -0.119 -1.952 1.444
O11 -2.258 -2.567 1.368
H12 1.562 3.227 0.790
H13 2.356 1.621 0.800
H14 2.204 2.546 -0.733
H15 1.060 0.362 -1.837
H16 1.068 -1.151 0.533
H17 -1.146 -0.298 -2.174
H18 -2.422 -1.769 -0.898
H19 -2.010 -2.875 2.250